**Computed bonds broken and formed (isolated molecules, 298.15 K, bond dissociation enthalpies in kcal/mol, ±0.5 kcal/mol)**

CC(CF)[N+](=O)[O-] + Cl → O=[N+]([O-])C(Cl)CF + C
Broken: C-C in CC(CF)[N+](=O)[O-] 91.9, Cl-H in Cl 103.0
Formed: C-Cl in O=[N+]([O-])C(Cl)CF 78.8, C-H in C 104.7
ΔH = 194.9 - 183.5 = 11.4 kcal/mol

CC(CN(C)C)C(=O)O + C → CC(C)CN(C)C + O=CO
Broken: C-C in CC(CN(C)C)C(=O)O 93.2, C-H in C 104.7
Formed: C-C in CC(C)CN(C)C 88.1, C-H in O=CO 98.4
ΔH = 197.9 - 186.5 = 11.4 kcal/mol

CC(CN(C)C)[N+](=O)[O-] + F → CC(F)CN(C)C + O=[NH+][O-]
Broken: C-N in CC(CN(C)C)[N+](=O)[O-] 62.4, F-H in F 136.3
Formed: C-F in CC(F)CN(C)C 113.8, N-H in O=[NH+][O-] 70.4
ΔH = 198.7 - 184.2 = 14.5 kcal/mol

CC(CO)CC(C)(C)C + ClCl → Cl + CC(CC(C)(C)C)C(O)Cl
Broken: H-C in CC(CO)CC(C)(C)C 95.2, Cl-Cl in ClCl 57.8
Formed: H-Cl in Cl 103.0, C-Cl in CC(CC(C)(C)C)C(O)Cl 84.7
ΔH = 153.0 - 187.7 = -34.7 kcal/mol

CC(CO)CN(C)C + CCl → CC(O)C(C)CN(C)C + Cl
Broken: C-H in CC(CO)CN(C)C 93.2, C-Cl in CCl 83.6
Formed: C-C in CC(O)C(C)CN(C)C 84.8, H-Cl in Cl 103.0
ΔH = 176.8 - 187.8 = -11.0 kcal/mol